# Calculated reaction thermochemistry (isolated molecules, 298.15 K, ±0.8 kcal/mol)

{"reaction": "O=[N+]([O-])CC(O)=Cc1ccccc1 + ClCl -> O=[N+]([O-])CC(O)=Cc1ccccc1Cl + Cl", "type": "chlorination of the aromatic ring", "delta_h_kcal_per_mol": -29.0, "delta_g_kcal_per_mol": -28.2}
{"reaction": "O=[N+]([O-])CC(O)=Cc1ccccc1 + C=CC=C -> O=[N+]([O-])CC1(O)CC=CCC1c1ccccc1", "type": "Diels-Alder reaction with 1,3-butadiene", "delta_h_kcal_per_mol": -37.6, "delta_g_kcal_per_mol": -22.2}
{"reaction": "O=[N+]([O-])CC(O)=Cc1ccccc1 + 3 [H][H] -> NCC(O)=Cc1ccccc1 + 2 O", "type": "reduction of the nitro group with hydrogen", "delta_h_kcal_per_mol": -106.6, "delta_g_kcal_per_mol": -103.4}
{"reaction": "O=[N+]([O-])CC(O)=Cc1ccccc1 + Cl -> O=[N+]([O-])CC(O)C(Cl)c1ccccc1", "type": "addition of hydrogen chloride to the C=C bond", "delta_h_kcal_per_mol": -8.4, "delta_g_kcal_per_mol": 2.5}